## Calculated acidities (isolated molecules, 298.15 K, ±0.5 kcal/mol)

### C=CC1CCCC1C=O

ion formed: atom; deprotonation enthalpy (kcal/mol)
C=CC1CCC[C-]1C=O: C; 362.0

### CC(=O)NCNC(=O)OCC(C)C

CC(=O)[N-]CNC(=O)OCC(C)C: N; 351.1
CC(=O)NC[N-]C(=O)OCC(C)C: N; 353.7
[CH2-]C(=O)NCNC(=O)OCC(C)C: C; 368.0

### CC(C)(C)CNCS

CC(C)(C)CNC[S-]: S; 350.8

### NC(=O)CC(=O)c1cccc(Cl)c1

NC(=O)[CH-]C(=O)c1cccc(Cl)c1: C; 332.3
[NH-]C(=O)CC(=O)c1cccc(Cl)c1: N; 349.3

### Oc1ccsn1

[O-]c1ccsn1: O; 345.3